Bond strengths, computed (isolated molecules, 298.15 K, ±0.02 eV):

NCC(=O)CON=O:

bond,radicals formed,bond dissociation enthalpy (eV)
N-H,[NH]CC(=O)CON=O + [H],4.367
C-H,NCC(=O)[CH]ON=O + [H],3.774
C-N,[NH2] + [CH2]C(=O)CON=O,3.462
C-C,NC[C]=O + [CH2]ON=O,3.416
C-C,[CH2]N + O=[C]CON=O,3.381
C-H,N[CH]C(=O)CON=O + [H],3.227
C-O,[CH2]C(=O)CN + [O]N=O,2.232
N-O,NCC(=O)C[O] + [N]=O,1.731

NCC(=O)C[N+](=O)[O-]:

bond,radicals formed,bond dissociation enthalpy (eV)
N-H,[NH]CC(=O)C[N+](=O)[O-] + [H],4.370
C-H,NCC(=O)[CH][N+](=O)[O-] + [H],4.159
C-N,[NH2] + [CH2]C(=O)C[N+](=O)[O-],3.458
C-C,NC[C]=O + [CH2][N+](=O)[O-],3.447
C-C,[CH2]N + O=[C]C[N+](=O)[O-],3.421
C-H,N[CH]C(=O)C[N+](=O)[O-] + [H],3.203
C-N,[CH2]C(=O)CN + O=[N+][O-],2.222

NCC(=O)Cc1ccc(F)cc1:

bond,radicals formed,bond dissociation enthalpy (eV)
C-F,NCC(=O)Cc1cc[c]cc1 + [F],5.485
C-H,NCC(=O)Cc1c[c]c(F)cc1 + [H],4.995
C-H,NCC(=O)Cc1[c]cc(F)cc1 + [H],4.898
N-H,[NH]CC(=O)Cc1ccc(F)cc1 + [H],4.359
C-C,[CH2]C(=O)CN + Fc1cc[c]cc1,4.235
C-H,NCC(=O)[CH]c1ccc(F)cc1 + [H],3.612
C-N,[NH2] + [CH2]C(=O)Cc1ccc(F)cc1,3.504
C-C,[CH2]N + O=[C]Cc1ccc(F)cc1,3.374
C-H,N[CH]C(=O)Cc1ccc(F)cc1 + [H],3.290
C-C,NC[C]=O + [CH2]c1ccc(F)cc1,3.087

NCCC(=O)CC=O:

bond,radicals formed,bond dissociation enthalpy (eV)
N-H,[NH]CCC(=O)CC=O + [H],4.388
C-H,NC[CH]C(=O)CC=O + [H],4.049
C-H,N[CH]CC(=O)CC=O + [H],3.975
C-H,NCCC(=O)[CH]C=O + [H],3.961
C-H,NCCC(=O)C[C]=O + [H],3.871
C-N,[NH2] + [CH2]CC(=O)CC=O,3.771
C-C,[CH2]CN + O=[C]CC=O,3.748
C-C,[CH2]N + [CH2]C(=O)CC=O,3.385
C-C,[CH2]C(=O)CCN + [CH]=O,3.311
C-C,NCC[C]=O + [CH2]C=O,3.290

NCCC(=O)CCN:

bond,radicals formed,bond dissociation enthalpy (eV)
N-H,[NH]CCC(=O)CCN + [H],4.373
C-H,NC[CH]C(=O)CCN + [H],4.076
C-H,N[CH]CC(=O)CCN + [H],3.993
C-N,[NH2] + [CH2]CC(=O)CCN,3.767
C-C,[CH2]CN + NCC[C]=O,3.735
C-C,[CH2]N + [CH2]C(=O)CCN,3.394

NCCC(=O)CCc1ccccc1:

bond,radicals formed,bond dissociation enthalpy (eV)
C-H,NCCC(=O)CCc1cc[c]cc1 + [H],4.892
C-H,NCCC(=O)CCc1c[c]ccc1 + [H],4.878
C-H,NCCC(=O)CCc1[c]cccc1 + [H],4.877
C-C,[CH2]CC(=O)CCN + [c]1ccccc1,4.452
N-H,[NH]CCC(=O)CCc1ccccc1 + [H],4.368
C-H,NC[CH]C(=O)CCc1ccccc1 + [H],4.003
C-H,NCCC(=O)[CH]Cc1ccccc1 + [H],3.997
C-H,N[CH]CC(=O)CCc1ccccc1 + [H],3.987
C-H,NCCC(=O)C[CH]c1ccccc1 + [H],3.824
C-N,[NH2] + [CH2]CC(=O)CCc1ccccc1,3.748
C-C,[CH2]CN + O=[C]CCc1ccccc1,3.704
C-C,NCC[C]=O + [CH2]Cc1ccccc1,3.687
C-C,[CH2]N + [CH2]C(=O)CCc1ccccc1,3.384
C-C,[CH2]C(=O)CCN + [CH2]c1ccccc1,3.128

NCCC(=O)CN:

bond,radicals formed,bond dissociation enthalpy (eV)
N-H,[NH]CCC(=O)CN + [H],4.368
N-H,[NH]CC(=O)CCN + [H],4.349
C-H,NC[CH]C(=O)CN + [H],4.060
C-H,N[CH]CC(=O)CN + [H],3.983
C-N,[NH2] + [CH2]CC(=O)CN,3.768
C-C,[CH2]CN + NC[C]=O,3.694
C-N,[CH2]C(=O)CCN + [NH2],3.497
C-C,[CH2]N + [CH2]C(=O)CN,3.391
C-C,NCC[C]=O + [CH2]N,3.369
C-H,N[CH]C(=O)CCN + [H],3.351

Nc1ccc(CC(=O)Cc2cccs2)cc1:

bond,radicals formed,bond dissociation enthalpy (eV)
C-H,Nc1ccc(CC(=O)Cc2cc[c]s2)cc1 + [H],5.097
C-H,Nc1ccc(CC(=O)Cc2[c]ccs2)cc1 + [H],5.018
C-H,Nc1ccc(CC(=O)Cc2c[c]cs2)cc1 + [H],5.000
C-H,Nc1[c]cc(CC(=O)Cc2cccs2)cc1 + [H],4.904
C-H,Nc1c[c]c(CC(=O)Cc2cccs2)cc1 + [H],4.891
C-N,[NH2] + O=C(Cc1cc[c]cc1)Cc1cccs1,4.527
C-C,[CH2]C(=O)Cc1ccc(N)cc1 + [c]1cccs1,4.452
C-C,Nc1cc[c]cc1 + [CH2]C(=O)Cc1cccs1,4.283
N-H,[NH]c1ccc(CC(=O)Cc2cccs2)cc1 + [H],3.916
C-H,Nc1ccc([CH]C(=O)Cc2cccs2)cc1 + [H],3.552
C-H,Nc1ccc(CC(=O)[CH]c2cccs2)cc1 + [H],3.489
C-C,[CH2]c1ccc(N)cc1 + O=[C]Cc1cccs1,3.150
C-C,Nc1ccc(C[C]=O)cc1 + [CH2]c1cccs1,3.030